## Reaction enthalpies from bond strengths (computed, gas phase, 298.15 K, bond dissociation enthalpies in kJ/mol, ±2 kJ/mol)

CCC=CCOC + OO -> CCC=CCO + COO; broken C-O in CCC=CCOC 295, O-O in OO 210; formed C-O in CCC=CCO 332, O-O in COO 184; ΔH 505 - 516 = -11 kJ/mol